Calculated conformers (isolated molecules, atoms numbered as in the SMILES, hydrogens last, ±0.1 kcal/mol)

**C[Si](C)(C)n1c(O)nnc1/C(=N/O)C(=O)Nc1cncnc1**

conformer	shape	energy above the lowest (kcal/mol)
1	C1-Si2-N5-C6 -3°; N5-C6-O7-H32 -180°; N9-C10-C11-N12 -177°; C11-N12-O13-H33 0°; C10-C11-C14-O15 179°; hydrogen bond O13-H···O15 1.62 Å; hydrogen bond N16-H···N9 1.80 Å	0.00
2	C1-Si2-N5-C6 138°; N5-C6-O7-H32 -180°; N9-C10-C11-N12 138°; C11-N12-O13-H33 175°; C10-C11-C14-O15 -137°; hydrogen bond N16-H···N9 1.95 Å	7.91
3	C1-Si2-N5-C6 -166°; N5-C6-O7-H32 -179°; N9-C10-C11-N12 74°; C11-N12-O13-H33 178°; C10-C11-C14-O15 -25°; hydrogen bond N16-H···O13 1.91 Å	10.03
4	C1-Si2-N5-C6 -71°; N5-C6-O7-H32 179°; N9-C10-C11-N12 -75°; C11-N12-O13-H33 -179°; C10-C11-C14-O15 28°; hydrogen bond N16-H···O13 1.94 Å	10.05

**C[Si](C)(C)n1c(O)nnc1/C(=N\O)C(=O)Nc1cncnc1**

conformer	shape	energy above the lowest (kcal/mol)
1	C1-Si2-N5-C6 33°; N5-C6-O7-H32 179°; N9-C10-C11-N12 -25°; C11-N12-O13-H33 11°; C10-C11-C14-O15 -8°; hydrogen bond O13-H···N9 1.74 Å	0.00
2	C1-Si2-N5-C6 -43°; N5-C6-O7-H32 -180°; N9-C10-C11-N12 -122°; C11-N12-O13-H33 175°; C10-C11-C14-O15 147°; hydrogen bond N16-H···N9 1.99 Å	4.03
3	C1-Si2-N5-C6 -72°; N5-C6-O7-H32 179°; N9-C10-C11-N12 -68°; C11-N12-O13-H33 179°; C10-C11-C14-O15 11°	4.55
4	C1-Si2-N5-C6 -72°; N5-C6-O7-H32 179°; N9-C10-C11-N12 -69°; C11-N12-O13-H33 179°; C10-C11-C14-O15 9°	4.57

**C[Si](C)(C)n1c(S)nc2c(CN)nnc(NO)c21**

conformer	shape	energy above the lowest (kcal/mol)
1	C1-Si2-N5-C6 -110°; N5-C6-S7-H28 -178°; C9-C10-C11-N12 62°; C10-C11-N12-H31 59°; N14-C15-N16-O17 0°; hydrogen bond O17-H···N14 1.86 Å	0.00
2	C1-Si2-N5-C6 -110°; N5-C6-S7-H28 -178°; C9-C10-C11-N12 -154°; C10-C11-N12-H31 -42°; N14-C15-N16-O17 1°; hydrogen bond O17-H···N14 1.86 Å	1.29
3	C1-Si2-N5-C6 -116°; N5-C6-S7-H28 -178°; C9-C10-C11-N12 -55°; C10-C11-N12-H31 -175°; N14-C15-N16-O17 -76°	1.73
4	C1-Si2-N5-C6 31°; N5-C6-S7-H28 169°; C9-C10-C11-N12 -166°; C10-C11-N12-H31 66°; N14-C15-N16-O17 121°	2.35
5	C1-Si2-N5-C6 -31°; N5-C6-S7-H28 -169°; C9-C10-C11-N12 -174°; C10-C11-N12-H31 61°; N14-C15-N16-O17 -121°	2.40